**Tautomeric equilibria, calculated (gas phase, 298.15 K, ±1.4 kJ/mol)**

tautomer A: tautomer B; ΔH (A to B) (kJ/mol); ΔG (A to B) (kJ/mol)
N#C[SiH2]OC=CO: N#C[SiH2]OCC=O; -28.8; -26.3